Calculated reaction thermochemistry (isolated molecules, 298.15 K, from a machine-learned potential, ±0.8 kcal/mol):

reaction: ΔH (kcal/mol)
- CC(C)C(N)C(=O)OCS + water, O -> CC(C)C(N)C(=O)O + OCS: 3.4
- CC(=O)c1ccc2cccc(F)c2c1 + hydrogen, [H][H] -> CC(O)c1ccc2cccc(F)c2c1: -12.2
- CSCNS(=O)(=O)c1cccc(CN)c1 + nitric acid, O[N+](=O)[O-] -> CSCNS(=O)(=O)c1ccc([N+](=O)[O-])c(CN)c1 + water, O: -26.5
- C=CC(SC=C[Si](C)(C)C)N(C)C + hydrogen peroxide, OO -> C=CC(N(C)C)S(=O)C=C[Si](C)(C)C + water, O: -47.9
- CCCN(C)C(=O)CF + chlorine, ClCl -> CC(Cl)CN(C)C(=O)CF + hydrogen chloride, Cl: -32.2
- COC1CCN(C(N)=O)CC1 + chlorine, ClCl -> COC1CCN(C(N)=O)C(Cl)C1 + hydrogen chloride, Cl: -32.3
- NC(=O)N1CCC(c2ccccc2)CC1=O + water, O -> ammonia, N + O=C(O)N1CCC(c2ccccc2)CC1=O: 1.5
- C#CCC=Cc1cccc(CC)c1 + chlorine, ClCl -> C#CCC=Cc1cc(Cl)cc(CC)c1 + hydrogen chloride, Cl: -29.9